Calculated positions (nm), displacements from the relaxed shape (nm), forces (kJ/mol/nm, ±9) and work on the way back, half of force times distance (kJ/mol), distorted molecules. Atoms in the order of the SMILES, hydrogens last

CCC[C@H](C#N)CO

Positions:
C1 -0.0426 -0.0103 -0.2905
C2 -0.0554 0.0418 -0.1388
C3 -0.0033 -0.0516 -0.0538
C4 -0.0120 0.0029 0.0992
C5 0.0845 0.1321 0.1123
N6 0.1345 0.2235 0.1433
C7 0.0359 -0.0774 0.2045
O8 0.0110 -0.0447 0.3297
H9 0.0612 -0.0416 -0.3115
H10 -0.0854 0.0539 -0.3442
H11 -0.1019 -0.0976 -0.3046
H12 -0.1577 0.0843 -0.1255
H13 0.0029 0.1493 -0.1500
H14 0.1099 -0.0620 -0.0589
H15 -0.0573 -0.1261 -0.0252
H16 -0.1177 0.0419 0.1195
H17 0.1442 -0.1059 0.1873
H18 -0.0241 -0.1823 0.1968
H19 0.0792 0.0391 0.3594

Displacements:
C1 0.0022 -0.0022 -0.0074
C2 -0.0009 -0.0106 0.0051
C3 -0.0033 -0.0103 -0.0166
C4 -0.0007 -0.0117 -0.0056
C5 0.0183 -0.0061 -0.0070
N6 0.0028 -0.0088 0.0082
C7 -0.0020 0.0084 -0.0049
O8 -0.0126 -0.0060 -0.0117
H9 0.0024 -0.0116 -0.0026
H10 -0.0011 -0.0059 0.0143
H11 -0.0009 0.0037 -0.0155
H12 0.0010 0.0085 -0.0045
H13 0.0027 0.0025 -0.0095
H14 0.0052 0.0027 -0.0008
H15 -0.0025 0.0098 0.0148
H16 -0.0022 0.0032 -0.0075
H17 0.0026 0.0069 0.0000
H18 -0.0011 -0.0066 -0.0053
H19 -0.0039 0.0035 0.0055

Forces:
C1 2674 -4418 5633
C2 -764 5711 -6480
C3 5853 2862 5980
C4 79 5871 -2528
C5 -6925 -9438 -2791
N6 4949 8209 2619
C7 941 -7155 -996
O8 2278 4981 4443
H9 -464 712 -173
H10 -2385 5245 -4691
H11 -449 -993 203
H12 427 -1048 328
H13 -762 -2588 904
H14 -1495 -756 -654
H15 -2920 -5561 -189
H16 1377 -467 -246
H17 -872 260 44
H18 1268 1783 -194
H19 -2811 -3208 -1208

Work:
C1 13.0
C2 46.4
C3 74.0
C4 27.3
C5 24.8
N6 18.5
C7 28.6
O8 55.3
H9 4.5
H10 47.7
H11 3.2
H12 5.0
H13 8.6
H14 4.6
H15 25.0
H16 1.3
H17 0.2
H18 6.1
H19 3.5

Sum of the work: 397.6 kJ/mol. Energy above the relaxed shape: 421.2 kJ/mol

CC(C)(C)/N=C/C=C\CF

Positions:
C1 -0.0276 -0.1239 -0.1762
C2 0.0288 -0.1191 -0.0517
C3 0.2019 -0.0853 -0.0638
C4 0.0058 -0.2370 0.0323
N5 0.0097 0.0108 0.0137
C6 -0.0753 0.0097 0.1282
C7 -0.1098 0.1218 0.1850
C8 -0.0904 0.2585 0.1322
C9 -0.0273 0.3111 0.0094
F10 -0.0339 0.4201 -0.0256
H11 -0.0062 -0.2077 -0.2399
H12 -0.1435 -0.1243 -0.1847
H13 -0.0088 -0.0320 -0.2661
H14 0.2060 -0.0168 -0.1180
H15 0.2301 -0.2057 -0.1404
H16 0.2315 -0.0940 0.0435
H17 -0.0888 -0.2530 0.0653
H18 0.0538 -0.3268 -0.0212
H19 0.0592 -0.2463 0.1389
H20 -0.1022 -0.0854 0.1826
H21 -0.1522 0.1249 0.2940
H22 -0.1300 0.3522 0.1866
H23 -0.1018 0.2337 -0.0876
H24 0.0690 0.2624 -0.0060

Displacements:
C1 0.0021 -0.0046 0.0109
C2 -0.0097 -0.0059 -0.0010
C3 0.0125 0.0145 0.0057
C4 -0.0019 0.0030 0.0042
N5 0.0154 -0.0015 0.0026
C6 -0.0083 -0.0022 0.0053
C7 0.0024 -0.0141 -0.0012
C8 0.0068 -0.0004 -0.0028
C9 0.0049 0.0177 0.0040
F10 0.0049 -0.0113 -0.0137
H11 -0.0117 -0.0019 0.0034
H12 -0.0056 0.0029 -0.0093
H13 -0.0009 -0.0030 -0.0220
H14 -0.0063 -0.0074 0.0077
H15 0.0015 -0.0198 -0.0167
H16 -0.0080 -0.0001 0.0164
H17 0.0108 0.0009 0.0234
H18 0.0083 -0.0007 0.0057
H19 0.0035 -0.0070 0.0129
H20 -0.0131 -0.0055 0.0050
H21 0.0094 -0.0006 0.0122
H22 0.0046 0.0083 -0.0040
H23 -0.0197 -0.0123 -0.0086
H24 -0.0036 -0.0014 -0.0093

Forces:
C1 -4290 2219 -8342
C2 5651 3169 4613
C3 -3385 -16173 6419
C4 4553 -2725 1420
N5 -4400 -34 3092
C6 4163 -5192 -4651
C7 -1461 8997 3394
C8 -1049 -31 1910
C9 -699 -17130 413
F10 -1009 13947 -2813
H11 645 -815 204
H12 1520 86 888
H13 24 -1976 3040
H14 1243 10594 -7649
H15 -67 3475 2292
H16 392 446 -1414
H17 -3110 -682 0
H18 -1224 976 622
H19 -412 973 -2169
H20 207 899 -935
H21 519 -277 -2274
H22 235 -1867 -58
H23 1689 1168 2045
H24 266 -46 -46

Work:
C1 55.1
C2 39.1
C3 120.1
C4 5.4
N5 29.8
C6 23.9
C7 67.2
C8 6.2
C9 152.5
F10 62.0
H11 2.7
H12 8.3
H13 30.5
H14 72.6
H15 53.6
H16 13.2
H17 17.1
H18 3.6
H19 18.1
H20 6.2
H21 11.3
H22 7.1
H23 32.6
H24 0.2

Sum of the work: 838.4 kJ/mol. Energy above the relaxed shape: 887.1 kJ/mol

CC(=O)C[C@H]1CCC=C[C@H]1CC(=O)O

Positions:
C1 -0.0584 0.1797 -0.2813
C2 -0.1312 0.1547 -0.1595
O3 -0.2419 0.1143 -0.1681
C4 -0.0703 0.1827 -0.0294
C5 0.0487 0.0804 0.0073
C6 0.1127 0.1074 0.1397
C7 0.2331 0.0235 0.1539
C8 0.2255 -0.1125 0.0972
C9 0.1281 -0.1572 0.0279
C10 0.0110 -0.0713 -0.0168
C11 -0.1196 -0.0965 0.0624
C12 -0.1668 -0.2429 0.0306
O13 -0.1277 -0.3142 -0.0632
O14 -0.2595 -0.2917 0.1175
H15 -0.1213 0.1599 -0.3653
H16 0.0353 0.1270 -0.2823
H17 -0.0183 0.2835 -0.2819
H18 -0.0216 0.2769 -0.0198
H19 -0.1396 0.1724 0.0517
H20 0.1238 0.0993 -0.0751
H21 0.0339 0.0764 0.2243
H22 0.1307 0.2124 0.1577
H23 0.3303 0.0699 0.1087
H24 0.2718 0.0222 0.2630
H25 0.2959 -0.1906 0.1320
H26 0.1187 -0.2594 0.0009
H27 -0.0065 -0.0899 -0.1202
H28 -0.1108 -0.0991 0.1671
H29 -0.2063 -0.0348 0.0324
H30 -0.2921 -0.3775 0.0899

Displacements:
C1 -0.0023 -0.0037 -0.0012
C2 0.0040 0.0010 -0.0042
O3 0.0068 0.0032 -0.0074
C4 -0.0040 0.0050 -0.0066
C5 0.0000 0.0007 0.0041
C6 0.0031 0.0041 -0.0013
C7 -0.0057 -0.0007 -0.0033
C8 0.0008 0.0033 -0.0081
C9 0.0053 -0.0002 -0.0015
C10 0.0016 -0.0034 -0.0026
C11 0.0004 0.0084 0.0036
C12 -0.0018 0.0021 0.0028
O13 -0.0016 -0.0005 -0.0003
O14 0.0004 -0.0052 0.0033
H15 -0.0041 -0.0046 0.0025
H16 0.0021 0.0061 0.0012
H17 0.0044 -0.0037 -0.0027
H18 0.0038 -0.0022 0.0024
H19 0.0017 0.0013 -0.0043
H20 -0.0036 -0.0002 -0.0047
H21 -0.0039 0.0035 0.0065
H22 0.0026 0.0026 0.0017
H23 0.0102 -0.0045 0.0049
H24 0.0029 0.0005 0.0009
H25 -0.0069 -0.0042 0.0012
H26 0.0000 0.0005 0.0044
H27 0.0021 -0.0027 0.0002
H28 -0.0011 -0.0036 0.0002
H29 -0.0039 0.0055 0.0043
H30 -0.0059 -0.0029 0.0051

Forces:
C1 1953 1621 -718
C2 938 822 439
O3 -3182 -1322 221
C4 2003 -1711 2015
C5 -313 236 -3305
C6 -2624 -703 1760
C7 4308 706 1441
C8 2383 -458 2695
C9 -3718 -319 -1945
C10 4 1770 2157
C11 -819 -2769 -1999
C12 383 -1587 -1700
O13 -607 1806 1832
O14 296 1286 355
H15 -53 -114 -520
H16 294 -775 -242
H17 -625 -289 -116
H18 140 980 -305
H19 -745 168 138
H20 -258 -20 904
H21 1500 554 -1545
H22 168 269 -135
H23 -1678 -234 234
H24 -941 -330 -1359
H25 32 873 -233
H26 192 -754 -259
H27 -293 9 -764
H28 376 503 1314
H29 590 -23 75
H30 295 -198 -429

Work:
C1 4.8
C2 -1.4
O3 13.8
C4 14.9
C5 6.7
C6 6.7
C7 14.9
C8 10.7
C9 8.4
C10 5.8
C11 15.4
C12 4.4
O13 0.2
O14 2.7
H15 0.3
H16 2.2
H17 0.7
H18 1.2
H19 0.8
H20 1.7
H21 7.0
H22 -0.5
H23 7.5
H24 2.1
H25 2.1
H26 0.8
H27 0.4
H28 1.0
H29 1.1
H30 1.7

Sum of the work: 137.8 kJ/mol. Energy above the relaxed shape: 140.2 kJ/mol

NC(=O)n1ccc(=O)cc1

Positions:
N1 0.0686 0.0014 0.2564
C2 -0.0465 -0.0129 0.1875
O3 -0.1511 -0.0437 0.2312
N4 -0.0265 -0.0024 0.0440
C5 0.0875 0.0614 -0.0090
C6 0.1024 0.0792 -0.1448
C7 -0.0003 0.0134 -0.2333
O8 0.0196 0.0187 -0.3602
C9 -0.1172 -0.0435 -0.1701
C10 -0.1264 -0.0486 -0.0339
H11 0.1642 -0.0167 0.2276
H12 0.0569 -0.0239 0.3593
H13 0.1474 0.0948 0.0539
H14 0.1966 0.1114 -0.1826
H15 -0.1876 -0.0888 -0.2376
H16 -0.2069 -0.0925 0.0078

Displacements:
N1 -0.0010 -0.0014 -0.0046
C2 -0.0044 0.0056 0.0023
O3 -0.0007 0.0017 0.0001
N4 -0.0033 0.0009 -0.0016
C5 0.0002 0.0031 0.0012
C6 -0.0010 0.0110 -0.0012
C7 -0.0050 -0.0011 0.0037
O8 0.0014 -0.0018 -0.0016
C9 -0.0057 0.0017 0.0019
C10 -0.0042 0.0032 0.0041
H11 0.0046 0.0042 0.0041
H12 0.0012 -0.0041 0.0014
H13 -0.0096 -0.0074 -0.0053
H14 0.0066 -0.0072 0.0011
H15 0.0027 -0.0038 -0.0034
H16 -0.0007 0.0025 -0.0062

Forces:
N1 690 -311 3659
C2 2321 -578 -2529
O3 -2075 -147 1153
N4 887 1048 1273
C5 -5745 -2774 -6422
C6 -1675 -2137 1580
C7 1899 1667 -3008
O8 -861 -529 3088
C9 810 116 292
C10 1694 795 -3293
H11 -738 99 -587
H12 50 635 -2040
H13 5098 2777 5319
H14 174 498 -416
H15 -352 -21 195
H16 -2175 -1137 1735

Work:
N1 8.5
C2 9.6
O3 -0.7
N4 2.0
C5 8.7
C6 11.9
C7 11.2
O8 2.6
C9 1.9
C10 9.0
H11 2.7
H12 2.7
H13 48.8
H14 1.4
H15 0.8
H16 6.0

Sum of the work: 127.4 kJ/mol. Energy above the relaxed shape: 121.7 kJ/mol

CC(C)(C)CC(=O)/C=C/CCO

Positions:
C1 0.3355 -0.0328 0.1145
C2 0.1888 -0.0577 0.0956
C3 0.1122 0.0641 0.1418
C4 0.1452 -0.1761 0.1788
C5 0.1635 -0.0869 -0.0538
C6 0.0184 -0.1086 -0.0916
O7 -0.0368 -0.2171 -0.0739
C8 -0.0612 0.0125 -0.1305
C9 -0.1887 0.0023 -0.1635
C10 -0.2807 0.1154 -0.2062
C11 -0.3788 0.1480 -0.0983
O12 -0.3119 0.1930 0.0203
H13 0.3948 -0.1193 0.0853
H14 0.3707 0.0506 0.0580
H15 0.3631 -0.0121 0.2193
H16 0.1343 0.0872 0.2471
H17 0.1383 0.1544 0.0837
H18 0.0046 0.0532 0.1338
H19 0.1688 -0.1585 0.2847
H20 0.2007 -0.2661 0.1493
H21 0.0358 -0.2003 0.1670
H22 0.2015 -0.0010 -0.1103
H23 0.2148 -0.1763 -0.0801
H24 -0.0090 0.1074 -0.1347
H25 -0.2390 -0.0998 -0.1607
H26 -0.3366 0.0902 -0.2966
H27 -0.2191 0.2049 -0.2295
H28 -0.4405 0.0609 -0.0741
H29 -0.4425 0.2285 -0.1287
H30 -0.2495 0.1287 0.0455

Displacements:
C1 -0.0014 0.0000 0.0002
C2 0.0017 -0.0004 -0.0014
C3 0.0015 -0.0027 -0.0007
C4 -0.0003 0.0010 -0.0031
C5 0.0018 -0.0008 -0.0011
C6 0.0025 -0.0013 -0.0052
O7 -0.0009 -0.0002 0.0018
C8 0.0008 0.0011 0.0010
C9 0.0018 0.0014 0.0032
C10 -0.0038 -0.0001 0.0014
C11 -0.0025 -0.0016 -0.0015
O12 -0.0002 -0.0026 -0.0001
H13 0.0004 0.0003 0.0032
H14 0.0013 -0.0028 0.0022
H15 0.0028 0.0014 0.0002
H16 -0.0006 -0.0024 0.0007
H17 0.0018 0.0005 0.0017
H18 0.0019 0.0013 -0.0025
H19 0.0030 -0.0018 -0.0025
H20 -0.0004 0.0002 -0.0037
H21 -0.0037 -0.0009 -0.0040
H22 0.0002 0.0021 0.0014
H23 -0.0003 0.0007 0.0001
H24 0.0021 0.0005 0.0017
H25 -0.0027 -0.0025 -0.0008
H26 -0.0035 0.0006 0.0011
H27 -0.0029 0.0014 -0.0006
H28 -0.0014 -0.0017 0.0010
H29 -0.0013 -0.0023 0.0002
H30 -0.0011 0.0002 -0.0017

Forces:
C1 867 -470 755
C2 -766 -97 36
C3 -1 1107 131
C4 -605 -897 294
C5 -515 873 -253
C6 -765 -264 1223
O7 588 699 -476
C8 936 -236 -69
C9 -2184 -1010 -741
C10 1291 150 -390
C11 363 -220 1207
O12 -1370 1180 -698
H13 -5 -113 -110
H14 136 632 -530
H15 -376 -96 -251
H16 -3 -155 -272
H17 13 -335 152
H18 -198 -199 -15
H19 -230 11 -213
H20 -123 117 7
H21 1049 342 181
H22 105 -233 -84
H23 635 -672 -287
H24 -67 -1 -11
H25 856 1197 104
H26 143 -213 -17
H27 -387 -392 172
H28 -39 28 -105
H29 -366 413 -95
H30 1020 -1146 354

Work:
C1 0.5
C2 0.7
C3 1.5
C4 0.8
C5 0.7
C6 4.0
O7 0.8
C8 -0.2
C9 3.9
C10 2.7
C11 1.2
O12 1.4
H13 0.2
H14 1.4
H15 0.6
H16 -0.1
H17 -0.1
H18 0.3
H19 0.1
H20 0.0
H21 2.5
H22 0.3
H23 0.3
H24 0.1
H25 2.7
H26 0.3
H27 -0.2
H28 0.0
H29 0.2
H30 1.0

Sum of the work: 27.5 kJ/mol. Energy above the relaxed shape: 27.5 kJ/mol